Tautomers (computed, gas phase, 298.15 K, ±0.4 to 0.9 kcal/mol)

tautomer A: tautomer B; ΔH (A to B) (kcal/mol); ΔG (A to B) (kcal/mol); B at equilibrium (%)
C=C(O)Nc1cnon1: CC(=O)Nc1cnon1; -24.3; -24.6; >99
CC(=O)N=c1cno[nH]1: CC(=O)Nc1cnon1; -19.1; -19.4; >99
C=C(O)N=c1cno[nH]1: CC(=O)Nc1cnon1; -42.3; -43.3; >99
CC(O)=Nc1cnon1: CC(=O)Nc1cnon1; -6.5; -7.4; >99
C=C(O)Nc1coc(S(=O)(=O)COC(F)(F)F)n1: CC(=O)Nc1coc(S(=O)(=O)COC(F)(F)F)n1; -27.0; -27.2; >99
CC(O)=Nc1coc(S(=O)(=O)COC(F)(F)F)n1: CC(=O)Nc1coc(S(=O)(=O)COC(F)(F)F)n1; -8.3; -8.9; >99
C=C(O)Nc1conn1: CC(=O)Nc1conn1; -25.9; -26.0; >99
CC(O)=Nc1conn1: CC(=O)Nc1conn1; -7.6; -8.6; >99
CC(O)=Nc1csc(C=C(O)C2CNc3cnncc3C2)c1: CC(=O)Nc1csc(CC(=O)C2CNc3cnncc3C2)c1; -21.7; -20.7; >99
CC(=O)Nc1csc(CC(=O)C2CN=C3C=NNC=C3C2)c1: CC(=O)Nc1csc(CC(=O)C2CNc3cnncc3C2)c1; -11.3; -9.5; >99
C=C(O)Nc1csc(C=C(O)C2CNc3cnncc3C2)c1: CC(=O)Nc1csc(CC(=O)C2CNc3cnncc3C2)c1; -35.6; -34.5; >99
CC(O)=Nc1csc(CC(O)=C2CNc3cnncc3C2)c1: CC(=O)Nc1csc(CC(=O)C2CNc3cnncc3C2)c1; -26.4; -25.3; >99